Effects of one substituent (calculated, gas phase, 298.15 K, from a machine-learned potential, ±2 kJ/mol)

**Bond dissociation enthalpy**

substituent: molecule | product | bond dissociation enthalpy (kJ/mol)
H: O=CCS | [CH]=O + [CH2]S | 320.8
allyl: C=CCC(=O)CS | C=CC[C]=O + [CH2]S | 321.9
benzyl: O=C(CS)Cc1ccccc1 | O=[C]Cc1ccccc1 + [CH2]S | 325.6
dimethylamino: CN(C)C(=O)CS | CN(C)[C]=O + [CH2]S | 326.2
methoxycarbonyl: COC(=O)C(=O)CS | COC(=O)[C]=O + [CH2]S | 326.8
amino: NC(=O)CS | N[C]=O + [CH2]S | 339.4
hydroxy: O=C(O)CS | O=[C]O + [CH2]S | 352.5

phenyl: CCc1cccc(C(=O)OCc2ccccc2)c1 | CCc1[c]ccc(C(=O)OCc2ccccc2)c1 + [H] | 470.8
cyclopropyl: CCc1cccc(C(=O)OCC2CC2)c1 | CCc1[c]ccc(C(=O)OCC2CC2)c1 + [H] | 471.0
isopropyl: CCc1cccc(C(=O)OCC(C)C)c1 | CCc1[c]ccc(C(=O)OCC(C)C)c1 + [H] | 471.1
acetoxy: CCc1cccc(C(=O)OCOC(C)=O)c1 | CCc1[c]ccc(C(=O)OCOC(C)=O)c1 + [H] | 471.2
methoxycarbonyl: CCc1cccc(C(=O)OCC(=O)OC)c1 | CCc1[c]ccc(C(=O)OCC(=O)OC)c1 + [H] | 471.2
amino: CCc1cccc(C(=O)OCN)c1 | CCc1[c]ccc(C(=O)OCN)c1 + [H] | 471.3
acetyl: CCc1cccc(C(=O)OCC(C)=O)c1 | CCc1[c]ccc(C(=O)OCC(C)=O)c1 + [H] | 471.4
chloro: CCc1cccc(C(=O)OCCl)c1 | CCc1[c]ccc(C(=O)OCCl)c1 + [H] | 471.5

**Deprotonation enthalpy**

substituent: molecule | product | deprotonation enthalpy (kJ/mol)
4-pyridyl: CCCC(=O)OC(=O)Cc1ccncc1 | CC[CH-]C(=O)OC(=O)Cc1ccncc1 | 1457.5
methoxycarbonyl: CCCC(=O)OC(=O)CC(=O)OC | CC[CH-]C(=O)OC(=O)CC(=O)OC | 1464.1
amino: CCCC(=O)OC(=O)CN | CC[CH-]C(=O)OC(=O)CN | 1469.8
phenoxy: CCCC(=O)OC(=O)COc1ccccc1 | CC[CH-]C(=O)OC(=O)COc1ccccc1 | 1474.2
H: CCCC(=O)OC(C)=O | CC[CH-]C(=O)OC(C)=O | 1476.8
benzyl: CCCC(=O)OC(=O)CCc1ccccc1 | CC[CH-]C(=O)OC(=O)CCc1ccccc1 | 1487.8